Calculated bond lengths and angles (gas phase, atoms numbered as in the SMILES, hydrogens last):

CO[C@@](O)(CC1CCC1)c1cccs1:

bond: length (Å)
- C1-O2: 1.421
- O2-C3: 1.410
- C3-O4: 1.409
- C3-C5: 1.526
- C5-C6: 1.512
- C6-C7: 1.545
- C7-C8: 1.544
- C8-C9: 1.544
- C3-C10: 1.506
- C10:C11: 1.365
- C11:C12: 1.424
- C12:C13: 1.365
- C13:S14: 1.714
- C9-C6: 1.546
- S14:C10: 1.719

angle: value (degrees)
- C1-O2-C3: 114.7
- O2-C3-O4: 111.2
- O2-C3-C5: 104.8
- O2-C3-C10: 111.7
- O4-C3-C5: 111.5
- O4-C3-C10: 105.7
- C5-C3-C10: 112.2
- C3-C5-C6: 114.6
- C5-C6-C7: 118.0
- C5-C6-C9: 120.5
- C7-C6-C9: 87.8
- C6-C7-C8: 88.2
- C7-C8-C9: 88.0
- C8-C9-C6: 88.1

CO[C@@](O)(CC1CCC1)c1ccncc1:

bond: length (Å)
- C1-O2: 1.421
- O2-C3: 1.409
- C3-O4: 1.408
- C3-C5: 1.526
- C5-C6: 1.514
- C6-C7: 1.545
- C7-C8: 1.543
- C8-C9: 1.543
- C3-C10: 1.515
- C10:C11: 1.388
- C11:C12: 1.392
- C12:N13: 1.334
- N13:C14: 1.337
- C14:C15: 1.387
- C9-C6: 1.550
- C15:C10: 1.392

angle: value (degrees)
- C1-O2-C3: 114.8
- O2-C3-O4: 110.9
- O2-C3-C5: 104.9
- O2-C3-C10: 111.4
- O4-C3-C5: 111.0
- O4-C3-C10: 107.1
- C5-C3-C10: 111.6
- C3-C5-C6: 114.9
- C5-C6-C7: 117.4
- C5-C6-C9: 120.3
- C7-C6-C9: 87.8
- C6-C7-C8: 88.3
- C7-C8-C9: 88.1
- C8-C9-C6: 88.2